Electron affinities of radicals, calculated (gas phase, 298.15 K, ±0.5 kcal/mol):

radical: anion, electron affinity (kcal/mol)
C=CC=CC(=O)C([NH])=O: C=CC=CC(=O)C([NH-])=O, 76.3
C=CC=CC(=O)[C]1CO1: C=CC=CC(=O)[C-]1CO1, 40.5
C=CC=CC(=O)[CH]C#N: C=CC=CC(=O)[CH-]C#N, 70.0
C=CC=CC(=O)[CH]OC: C=CC=CC(=O)[CH-]OC, 41.5
[CH2]S(=O)C(=O)C=CC=C: C=CC=CC(=O)S([CH2-])=O, 50.4